Conformers of CC(C)/C(=C/c1nnc(N)c2cccc([C@@H](C)N)c12)C1CCCC1 (calculated, gas phase, atoms numbered as in the SMILES, hydrogens last, from a machine-learned potential, ±0.4 kJ/mol)

{"conformer": "1", "shape": "C1-C2-C4-C5 46°; C4-C5-C6-N7 47°; N8-C9-N10-H33 -141°; C14-C15-C16-C17 -60°; C15-C16-N18-H42 179°", "relative_energy_kj_per_mol": 0.0}
{"conformer": "2", "shape": "C1-C2-C4-C5 6°; C4-C5-C6-N7 -62°; N8-C9-N10-H33 11°; C14-C15-C16-C17 -80°; C15-C16-N18-H42 65°", "relative_energy_kj_per_mol": 1.9}
{"conformer": "3", "shape": "C1-C2-C4-C5 19°; C4-C5-C6-N7 58°; N8-C9-N10-H33 -11°; C14-C15-C16-C17 -63°; C15-C16-N18-H42 62°", "relative_energy_kj_per_mol": 7.4}
{"conformer": "4", "shape": "C1-C2-C4-C5 -107°; C4-C5-C6-N7 63°; N8-C9-N10-H33 13°; C14-C15-C16-C17 -38°; C15-C16-N18-H42 -62°", "relative_energy_kj_per_mol": 7.7}
{"conformer": "5", "shape": "C1-C2-C4-C5 119°; C4-C5-C6-N7 64°; N8-C9-N10-H33 141°; C14-C15-C16-C17 -22°; C15-C16-N18-H42 -67°", "relative_energy_kj_per_mol": 8.7}